**Conformers of CCc1cnc(C#N)nc1 (computed, isolated molecules, atoms numbered as in the SMILES, hydrogens last, from a machine-learned potential, ±0.4 kJ/mol)**

conformer,shape,ΔE (kJ/mol)
1,C1-C2-C3-C4 -89°,0.0
2,C1-C2-C3-C4 -180°,3.1